Calculated isomers (isolated molecules, 298.15 K)

C15H18BN3O3S (±1 kcal/mol):

isomer                                  relative enthalpy (kcal/mol)
C[C@@H](COc1ncccc1B(O)O)N1CCc2c1ccnc2S  0.0
COC1(/C=N/c2c(B(O)OCSC)nnc3ccccc23)CC1  68.9

C7H14O3 (±0.5 kcal/mol):

isomer                        relative enthalpy (kcal/mol)
CC(C)[C@@H](CO)CC(=O)O        0.0
COC(=O)C[C@@H](O)C(C)C        5.1
CCC[C@@H](OC)OC(C)=O          10.4
COCOC(=O)CC(C)C               15.0
CCC(=O)C[C@@H](O)CCO          16.2
CC(C)(C)[C@@H](O)[C@H](O)C=O  18.2
COCC(=O)OCC(C)C               20.5
O=CC[C@@H](CO)CCCO            26.9
COC[C@@H](CO)CC(C)=O          27.5
COC[C@@H](CCO)C(C)=O          28.5
C=CCC[C@@H](O)[C@H](O)OC      35.1
COC(CO)(OC)C1CC1              54.1

C13H19N8O2P (±0.3 kcal/mol):

isomer                                           relative enthalpy (kcal/mol)
CN(c1nnn[nH]1)[P@@](C)C/C=C\Nc1cccc(NO)c1C(N)=O  0.0
CN(c1nnn[nH]1)[P@@](C)C/C=C/Nc1cccc(NO)c1C(N)=O  5.4

C7H12FNO2 (±0.2 kcal/mol):

isomer                 relative enthalpy (kcal/mol)
CC(C)(C)CC(=O)O/N=C\F  0.0
CC(C)(C)CC(=O)O/N=C/F  1.4

C2H6O2S2 (±0.16 kcal/mol):

isomer                relative enthalpy (kcal/mol)
C[S@@](=O)[C@H](O)S   0.0
C[S@@](=O)[C@@H](O)S  0.5

C3H3NO2 (±0.3 kcal/mol):

isomer             relative enthalpy (kcal/mol)
NC(=O)C=C=O        0.0
C=C=C[N+](=O)[O-]  99.3

C7H9BO4 (±0.2 kcal/mol):

isomer                   relative enthalpy (kcal/mol)
CC#CCC(=O)/C=C(\O)B(O)O  0.0
CC#CCC(=O)/C=C(/O)B(O)O  2.0

C8H9NO5 (±0.2 kcal/mol):

isomer                                         relative enthalpy (kcal/mol)
C#C[C@@H]1[C@@H](C)OCO[C@]1(C=O)[N+](=O)[O-]   0.0
C#C[C@@H]1[C@H](C)OCO[C@@]1(C=O)[N+](=O)[O-]   0.8
C#C[C@@H]1[C@@H](C)OCO[C@@]1(C=O)[N+](=O)[O-]  2.8
C#C[C@@H]1[C@H](C)OCO[C@]1(C=O)[N+](=O)[O-]    3.2